Conformers (computed, gas phase, atoms numbered as in the SMILES, hydrogens last, from a machine-learned potential, ±0.4 kJ/mol)

**CCc1cnccc1N**

conformer  shape                               ΔE (kJ/mol)
1          C1-C2-C3-C4 103°; C7-C8-N9-H18 23°  0.00
2          C1-C2-C3-C4 -4°; C7-C8-N9-H18 -21°  2.17

**O=S(=O)(CN(c1cnoc1)c1cccnn1)C1CCCCCC1**

conformer  shape                                                                                         ΔE (kJ/mol)
1          O1-S2-C4-N5 -168°; S2-C4-N5-C6 92°; C4-N5-C6-C7 109°; C4-N5-C11-C12 177°; O1-S2-C17-C18 -47°  0.00
2          O1-S2-C4-N5 -37°; S2-C4-N5-C6 92°; C4-N5-C6-C7 109°; C4-N5-C11-C12 177°; O1-S2-C17-C18 -57°   0.03
3          O1-S2-C4-N5 -157°; S2-C4-N5-C6 90°; C4-N5-C6-C7 107°; C4-N5-C11-C12 178°; O1-S2-C17-C18 -48°  0.13
4          O1-S2-C4-N5 -165°; S2-C4-N5-C6 89°; C4-N5-C6-C7 108°; C4-N5-C11-C12 175°; O1-S2-C17-C18 -57°  7.28
5          O1-S2-C4-N5 -165°; S2-C4-N5-C6 87°; C4-N5-C6-C7 -82°; C4-N5-C11-C12 176°; O1-S2-C17-C18 -55°  9.90